# Tautomeric equilibria, calculated (gas phase, 298.15 K, ±0.5 kcal/mol)

tautomer A: tautomer B | ΔH (A to B) (kcal/mol) | ΔG (A to B) (kcal/mol)
NC(=O)CC(O)CC(=O)OO: NC(O)=CC(O)CC(=O)OO | 21.5 | 21.6
NC(=O)CC(O)CC(=O)OO: N=C(O)CC(O)C=C(O)OO | 38.8 | 38.5
NC(=O)CC(O)CC(=O)OO: N=C(O)CC(O)CC(=O)OO | 14.8 | 14.4
NC(=O)CC(O)CC(=O)OO: NC(O)=CC(O)C=C(O)OO | 50.7 | 49.7
NC(=O)CC(O)CC(F)(F)F: NC(O)=CC(O)CC(F)(F)F | 23.3 | 23.5
NC(=O)CC(O)CC(F)(F)F: N=C(O)CC(O)CC(F)(F)F | 13.6 | 14.3
NC(=O)CC(O)CC1CC1: NC(O)=CC(O)CC1CC1 | 22.4 | 23.2
NC(=O)CC(O)CC1CC1: N=C(O)CC(O)CC1CC1 | 13.6 | 13.7
NC(=O)CC(O)CC=O: NC(=O)CC(O)C=CO | 6.1 | 6.1
NC(=O)CC(O)CC=O: N=C(O)CC(O)CC=O | 12.0 | 12.5
NC(=O)CC(O)CC=O: N=C(O)CC(O)C=CO | 20.7 | 21.2
NC(=O)CC(O)CC=O: NC(O)=CC(O)CC=O | 23.8 | 23.9
NC(=O)CC(O)CF: N=C(O)CC(O)CF | 14.1 | 14.7
NC(=O)CC(O)CF: NC(O)=CC(O)CF | 21.2 | 21.8
NC(=O)CC(O)CN[N+](=O)[O-]: N=C(O)CC(O)CN[N+](=O)[O-] | 14.6 | 14.8
NC(=O)CC(O)CN[N+](=O)[O-]: NC(O)=CC(O)CN[N+](=O)[O-] | 23.3 | 23.4